Computed conformers (isolated molecules, atoms numbered as in the SMILES, hydrogens last, from a machine-learned potential, ±0.1 kcal/mol)

**O=C(O)C=C=CCS**

{"conformer": "1", "shape": "O1-C2-O3-H9 0°; O1-C2-C4-C5 -3°; C5-C6-C7-S8 -113°; C6-C7-S8-H14 56°", "delta_e_kcal_per_mol": 0.00}
{"conformer": "2", "shape": "O1-C2-O3-H9 0°; O1-C2-C4-C5 -180°; C5-C6-C7-S8 118°; C6-C7-S8-H14 -59°", "delta_e_kcal_per_mol": 0.09}
{"conformer": "3", "shape": "O1-C2-O3-H9 0°; O1-C2-C4-C5 2°; C5-C6-C7-S8 -115°; C6-C7-S8-H14 -68°", "delta_e_kcal_per_mol": 1.31}
{"conformer": "4", "shape": "O1-C2-O3-H9 0°; O1-C2-C4-C5 180°; C5-C6-C7-S8 115°; C6-C7-S8-H14 165°", "delta_e_kcal_per_mol": 1.32}
{"conformer": "5", "shape": "O1-C2-O3-H9 0°; O1-C2-C4-C5 0°; C5-C6-C7-S8 -114°; C6-C7-S8-H14 -165°", "delta_e_kcal_per_mol": 1.62}

**COC(=O)[C@H]1CCC[C@H](CNc2cncc3c2CCNC3)[C@H]1C=O**

{"conformer": "1", "shape": "C1-O2-C3-O4 0°; O2-C3-C5-C6 66°; C8-C9-C10-N11 175°; C9-C10-N11-C12 175°; C10-N11-C12-C13 -8°; C3 on C5 axial; C10 on C9 equatorial; C23 on C22 equatorial", "delta_e_kcal_per_mol": 0.00}
{"conformer": "2", "shape": "C1-O2-C3-O4 -2°; O2-C3-C5-C6 -162°; C8-C9-C10-N11 147°; C9-C10-N11-C12 -45°; C10-N11-C12-C13 118°; C3 on C5 axial; C10 on C9 equatorial; C23 on C22 equatorial; hydrogen bond N11-H···O24 2.04 Å", "delta_e_kcal_per_mol": 0.56}
{"conformer": "3", "shape": "C1-O2-C3-O4 0°; O2-C3-C5-C6 -163°; C8-C9-C10-N11 -80°; C9-C10-N11-C12 113°; C10-N11-C12-C13 -23°; C3 on C5 axial; C10 on C9 equatorial; C23 on C22 equatorial", "delta_e_kcal_per_mol": 0.83}
{"conformer": "4", "shape": "C1-O2-C3-O4 3°; O2-C3-C5-C6 19°; C8-C9-C10-N11 63°; C9-C10-N11-C12 84°; C10-N11-C12-C13 -10°; C3 on C5 equatorial; C10 on C9 axial; C23 on C22 axial", "delta_e_kcal_per_mol": 1.19}
{"conformer": "5", "shape": "C1-O2-C3-O4 2°; O2-C3-C5-C6 22°; C8-C9-C10-N11 65°; C9-C10-N11-C12 -173°; C10-N11-C12-C13 -15°; C3 on C5 equatorial; C10 on C9 axial; C23 on C22 axial", "delta_e_kcal_per_mol": 1.33}

**COC(=O)[C@H]1CCC[C@H](CNc2cncc3c2CCNC3)[C@@H]1C=O**

{"conformer": "1", "shape": "C1-O2-C3-O4 1°; O2-C3-C5-C6 77°; C8-C9-C10-N11 -174°; C9-C10-N11-C12 178°; C10-N11-C12-C13 -11°; C3 on C5 equatorial; C10 on C9 axial; C23 on C22 equatorial", "delta_e_kcal_per_mol": 0.00}
{"conformer": "2", "shape": "C1-O2-C3-O4 0°; O2-C3-C5-C6 -84°; C8-C9-C10-N11 -173°; C9-C10-N11-C12 -82°; C10-N11-C12-C13 6°; C3 on C5 equatorial; C10 on C9 axial; C23 on C22 equatorial", "delta_e_kcal_per_mol": 2.30}
{"conformer": "3", "shape": "C1-O2-C3-O4 0°; O2-C3-C5-C6 43°; C8-C9-C10-N11 -31°; C9-C10-N11-C12 84°; C10-N11-C12-C13 19°; C3 on C5 axial; C10 on C9 equatorial; C23 on C22 axial; hydrogen bond N11-H···O24 2.08 Å", "delta_e_kcal_per_mol": 2.49}
{"conformer": "4", "shape": "C1-O2-C3-O4 -1°; O2-C3-C5-C6 82°; C8-C9-C10-N11 179°; C9-C10-N11-C12 -64°; C10-N11-C12-C13 -17°", "delta_e_kcal_per_mol": 3.09}
{"conformer": "5", "shape": "C1-O2-C3-O4 3°; O2-C3-C5-C6 -91°; C8-C9-C10-N11 63°; C9-C10-N11-C12 -92°; C10-N11-C12-C13 -33°; C3 on C5 equatorial; C10 on C9 axial; C23 on C22 equatorial", "delta_e_kcal_per_mol": 3.25}

**COC(=O)[C@H]1CCC[C@@H](CNc2cncc3c2CCNC3)[C@@H]1C=O**

{"conformer": "1", "shape": "C1-O2-C3-O4 -1°; O2-C3-C5-C6 58°; C8-C9-C10-N11 177°; C9-C10-N11-C12 -95°; C10-N11-C12-C13 -17°; C3 on C5 equatorial; C10 on C9 equatorial; C23 on C22 equatorial", "delta_e_kcal_per_mol": 0.00}
{"conformer": "2", "shape": "C1-O2-C3-O4 0°; O2-C3-C5-C6 -177°; C8-C9-C10-N11 -66°; C9-C10-N11-C12 -87°; C10-N11-C12-C13 12°; C3 on C5 axial; C10 on C9 axial; C23 on C22 axial", "delta_e_kcal_per_mol": 2.51}
{"conformer": "3", "shape": "C1-O2-C3-O4 0°; O2-C3-C5-C6 62°; C8-C9-C10-N11 -179°; C9-C10-N11-C12 65°; C10-N11-C12-C13 17°", "delta_e_kcal_per_mol": 3.83}
{"conformer": "4", "shape": "C1-O2-C3-O4 0°; O2-C3-C5-C6 49°; C8-C9-C10-N11 57°; C9-C10-N11-C12 -165°; C10-N11-C12-C13 9°; hydrogen bond N11-H···O4 2.00 Å", "delta_e_kcal_per_mol": 4.14}
{"conformer": "5", "shape": "C1-O2-C3-O4 -1°; O2-C3-C5-C6 177°; C8-C9-C10-N11 71°; C9-C10-N11-C12 -147°; C10-N11-C12-C13 43°; hydrogen bond N11-H···O24 2.20 Å", "delta_e_kcal_per_mol": 4.47}

**C#CC#C[C@]1(B(O)O)C[C@H](/N=N/c2cnnc(Br)n2)CC[C@H]1CN**

{"conformer": "1", "shape": "C4-C5-B6-O7 -178°; C5-B6-O7-H26 179°; C5-B6-O8-H27 0°; C9-C10-N11-N12 125°; N11-N12-C13-C14 -31°; C4 on C5 equatorial; B6 on C5 axial; N11 on C10 equatorial; C23 on C22 equatorial", "delta_e_kcal_per_mol": 0.00}
{"conformer": "2", "shape": "C4-C5-B6-O7 -174°; C5-B6-O7-H26 179°; C5-B6-O8-H27 -2°; C9-C10-N11-N12 0°; N11-N12-C13-C14 140°; C4 on C5 equatorial; B6 on C5 axial; N11 on C10 equatorial; C23 on C22 equatorial", "delta_e_kcal_per_mol": 1.53}
{"conformer": "3", "shape": "C4-C5-B6-O7 88°; C5-B6-O7-H26 -176°; C5-B6-O8-H27 176°; C9-C10-N11-N12 126°; N11-N12-C13-C14 36°; C4 on C5 equatorial; B6 on C5 axial; N11 on C10 equatorial; C23 on C22 equatorial", "delta_e_kcal_per_mol": 4.06}
{"conformer": "4", "shape": "C4-C5-B6-O7 -142°; C5-B6-O7-H26 -179°; C5-B6-O8-H27 178°; C9-C10-N11-N12 -134°; N11-N12-C13-C14 24°; C4 on C5 axial; B6 on C5 equatorial; N11 on C10 axial; C23 on C22 axial", "delta_e_kcal_per_mol": 6.32}

**CS(=O)(=O)c1ncoc1N**

{"conformer": "1", "shape": "C1-S2-C5-N6 -67°; O8-C9-N10-H15 -31°; hydrogen bond N10-H···O3 2.15 Å", "delta_e_kcal_per_mol": 0.00}
{"conformer": "2", "shape": "C1-S2-C5-N6 60°; O8-C9-N10-H15 -170°; hydrogen bond N10-H···O3 2.15 Å", "delta_e_kcal_per_mol": 0.17}